## Computed conformers (gas phase, atoms numbered as in the SMILES, hydrogens last, machine-learned potential, ±0.4 kJ/mol)

### O=C[C@H](/C=C/C1CC1)c1ccncc1

conformer: shape | ΔE (kJ/mol)
- 1: O1-C2-C3-C4 -121°; C2-C3-C4-C5 116°; C4-C5-C6-C7 -146°; C2-C3-C9-C10 83° | 0.0
- 2: O1-C2-C3-C4 1°; C2-C3-C4-C5 -135°; C4-C5-C6-C7 -19°; C2-C3-C9-C10 -125° | 2.2
- 3: O1-C2-C3-C4 9°; C2-C3-C4-C5 122°; C4-C5-C6-C7 20°; C2-C3-C9-C10 -127° | 2.7
- 4: O1-C2-C3-C4 10°; C2-C3-C4-C5 127°; C4-C5-C6-C7 -90°; C2-C3-C9-C10 53° | 3.3
- 5: O1-C2-C3-C4 -2°; C2-C3-C4-C5 -137°; C4-C5-C6-C7 34°; C2-C3-C9-C10 -126° | 4.7

### CCCN(C)C(=O)CN(C)C

- 1: C1-C2-C3-N4 -177°; C2-C3-N4-C5 -69°; C3-N4-C6-O7 -175°; N4-C6-C8-N9 -66°; C6-C8-N9-C10 -63° | 0.0
- 2: C1-C2-C3-N4 -179°; C2-C3-N4-C5 92°; C3-N4-C6-O7 0°; N4-C6-C8-N9 -69°; C6-C8-N9-C10 -61° | 0.8
- 3: C1-C2-C3-N4 -180°; C2-C3-N4-C5 -84°; C3-N4-C6-O7 3°; N4-C6-C8-N9 -62°; C6-C8-N9-C10 -60° | 0.9
- 4: C1-C2-C3-N4 -57°; C2-C3-N4-C5 -64°; C3-N4-C6-O7 3°; N4-C6-C8-N9 69°; C6-C8-N9-C10 -170° | 1.3
- 5: C1-C2-C3-N4 -63°; C2-C3-N4-C5 -82°; C3-N4-C6-O7 -6°; N4-C6-C8-N9 -63°; C6-C8-N9-C10 -63° | 2.5